Conformers, calculated (isolated molecules, atoms numbered as in the SMILES, hydrogens last, from a machine-learned potential, ±0.4 kJ/mol)

CS(=O)(=O)[C@H]1CCC[C@H]1N

conformer	shape	energy above the lowest (kJ/mol)
1	C1-S2-C5-C6 164°; C8-C9-N10-H22 -70°; hydrogen bond N10-H···O4 2.30 Å	0.00
2	C1-S2-C5-C6 -45°; C8-C9-N10-H22 -167°	4.32
3	C1-S2-C5-C6 -36°; C8-C9-N10-H22 -51°	6.18
4	C1-S2-C5-C6 60°; C8-C9-N10-H22 167°; hydrogen bond N10-H···O4 2.26 Å	7.34
5	C1-S2-C5-C6 174°; C8-C9-N10-H22 163°; hydrogen bond N10-H···O3 2.14 Å	8.69

CS(=O)(=O)[C@H]1CCC[C@@H]1N

conformer	shape	energy above the lowest (kJ/mol)
1	C1-S2-C5-C6 -179°; C8-C9-N10-H22 -51°	0.00
2	C1-S2-C5-C6 65°; C8-C9-N10-H22 66°	0.36
3	C1-S2-C5-C6 -55°; C8-C9-N10-H22 64°	2.90
4	C1-S2-C5-C6 -57°; C8-C9-N10-H22 66°	5.72
5	C1-S2-C5-C6 -178°; C8-C9-N10-H22 52°	6.35

CC/C=C/C=C/C=C/c1ccc(N)cc1

conformer	shape	energy above the lowest (kJ/mol)
1	C1-C2-C3-C4 -119°; C3-C4-C5-C6 179°; C5-C6-C7-C8 179°; C7-C8-C9-C10 -1°; C11-C12-N13-H29 27°	0.00
2	C1-C2-C3-C4 0°; C3-C4-C5-C6 180°; C5-C6-C7-C8 179°; C7-C8-C9-C10 -1°; C11-C12-N13-H29 27°	0.65
3	C1-C2-C3-C4 -122°; C3-C4-C5-C6 179°; C5-C6-C7-C8 -26°; C7-C8-C9-C10 -10°; C11-C12-N13-H29 27°	13.98
4	C1-C2-C3-C4 -1°; C3-C4-C5-C6 -180°; C5-C6-C7-C8 26°; C7-C8-C9-C10 11°; C11-C12-N13-H29 -158°	14.59

CC/C=C/C=C/C=C\c1ccc(N)cc1

conformer	shape	energy above the lowest (kJ/mol)
1	C1-C2-C3-C4 118°; C3-C4-C5-C6 -180°; C5-C6-C7-C8 -175°; C7-C8-C9-C10 38°; C11-C12-N13-H29 156°	0.00
2	C1-C2-C3-C4 -116°; C3-C4-C5-C6 -179°; C5-C6-C7-C8 176°; C7-C8-C9-C10 143°; C11-C12-N13-H29 -27°	0.22
3	C1-C2-C3-C4 1°; C3-C4-C5-C6 -179°; C5-C6-C7-C8 176°; C7-C8-C9-C10 144°; C11-C12-N13-H29 156°	0.61
4	C1-C2-C3-C4 0°; C3-C4-C5-C6 179°; C5-C6-C7-C8 -177°; C7-C8-C9-C10 -144°; C11-C12-N13-H29 27°	0.70

CC/C=C/C=C\C=C\c1ccc(N)cc1

conformer	shape	energy above the lowest (kJ/mol)
1	C1-C2-C3-C4 -118°; C3-C4-C5-C6 -179°; C5-C6-C7-C8 180°; C7-C8-C9-C10 -3°; C11-C12-N13-H29 -157°	0.00
2	C1-C2-C3-C4 0°; C3-C4-C5-C6 179°; C5-C6-C7-C8 180°; C7-C8-C9-C10 -178°; C11-C12-N13-H29 157°	0.32
3	C1-C2-C3-C4 -120°; C3-C4-C5-C6 39°; C5-C6-C7-C8 -174°; C7-C8-C9-C10 0°; C11-C12-N13-H29 27°	12.71

CCC(=O)C[C@H](O)c1ccc(N)cc1

conformer	shape	energy above the lowest (kJ/mol)
1	C1-C2-C3-O4 7°; C2-C3-C5-C6 -166°; C3-C5-C6-O7 -62°; C5-C6-O7-H23 59°; C5-C6-C8-C9 -79°; hydrogen bond O7-H···O4 2.02 Å	0.00
2	C1-C2-C3-O4 1°; C2-C3-C5-C6 113°; C3-C5-C6-O7 65°; C5-C6-O7-H23 -35°; C5-C6-C8-C9 -75°; hydrogen bond O7-H···O4 1.98 Å	0.49
3	C1-C2-C3-O4 1°; C2-C3-C5-C6 113°; C3-C5-C6-O7 66°; C5-C6-O7-H23 -35°; C5-C6-C8-C9 -71°; hydrogen bond O7-H···O4 1.99 Å	1.38
4	C1-C2-C3-O4 -89°; C2-C3-C5-C6 -167°; C3-C5-C6-O7 -62°; C5-C6-O7-H23 60°; C5-C6-C8-C9 89°; hydrogen bond O7-H···O4 2.05 Å	4.14
5	C1-C2-C3-O4 4°; C2-C3-C5-C6 -151°; C3-C5-C6-O7 -171°; C5-C6-O7-H23 -175°; C5-C6-C8-C9 78°	6.10